Vibrations, computed (gas phase, harmonic)

NC(=O)[C@@H]1CCC[C@H](B(O)O)C[C@H]1C=O, C9H16BNO4:

Vibrational wavenumbers, cm⁻¹: 33, 44, 83, 89, 100, 136, 154, 192, 205, 248, 256, 283, 314, 343, 379, 390, 423, 435, 474, 483, 524, 574, 593, 619, 648, 682, 722, 741, 765, 805, 821, 860, 872, 922, 958, 970, 1015, 1032, 1049, 1054, 1077, 1084, 1097, 1105, 1162, 1168, 1177, 1219, 1222, 1252, 1272, 1284, 1302, 1304, 1332, 1352, 1371, 1382, 1392, 1395, 1414, 1420, 1423, 1437, 1492, 1498, 1503, 1517, 1629, 1756, 1759, 2949, 2984, 3011, 3017, 3027, 3033, 3038, 3040, 3076, 3079, 3081, 3088, 3602, 3741, 3744, 3848
Zero-point energy: 685 kJ/mol
Entropy at 298.15 K (vibrations below 60 cm^-1 counted as 60): 510.8 J/(mol K)
Rotational constants (GHz): 0.826, 0.477, 0.381

C=C(C)[C@H]1CC[C@H](SC)CC1, C10H18S:

Vibrational wavenumbers, cm⁻¹: 22, 52, 68, 131, 159, 181, 194, 217, 233, 255, 312, 323, 414, 435, 455, 494, 542, 545, 732, 740, 763, 801, 823, 880, 911, 913, 918, 964, 974, 984, 997, 1016, 1043, 1063, 1065, 1079, 1114, 1128, 1165, 1222, 1240, 1270, 1300, 1319, 1323, 1328, 1334, 1358, 1376, 1376, 1383, 1394, 1418, 1457, 1477, 1485, 1489, 1493, 1494, 1497, 1503, 1506, 1698, 3007, 3010, 3021, 3024, 3028, 3032, 3037, 3042, 3075, 3079, 3084, 3087, 3098, 3126, 3128, 3138, 3143, 3226
Zero-point energy: 683 kJ/mol
Entropy at 298.15 K (vibrations below 60 cm^-1 counted as 60): 464.7 J/(mol K)
Rotational constants (GHz): 2.518, 0.419, 0.402

N#CCC(=O)c1cccc(-c2ccccc2)c1, C15H11NO:

Vibrational wavenumbers, cm⁻¹: 32, 43, 57, 82, 96, 125, 170, 194, 273, 291, 346, 359, 367, 412, 422, 434, 496, 516, 550, 598, 621, 629, 694, 705, 712, 735, 772, 825, 830, 863, 909, 933, 944, 960, 966, 993, 1009, 1009, 1013, 1019, 1038, 1058, 1080, 1104, 1114, 1174, 1187, 1200, 1205, 1276, 1300, 1303, 1325, 1339, 1350, 1363, 1447, 1463, 1486, 1518, 1541, 1620, 1633, 1649, 1656, 1750, 2298, 3066, 3139, 3175, 3179, 3186, 3190, 3198, 3199, 3201, 3209, 3216
Zero-point energy: 571 kJ/mol
Entropy at 298.15 K (vibrations below 60 cm^-1 counted as 60): 499.9 J/(mol K)
Rotational constants (GHz): 0.814, 0.301, 0.231

O=C[C@@]1(OC(=O)[C@@H]2CCOC2)CCSCO1, C10H14O5S:

Vibrational wavenumbers, cm⁻¹: 16, 37, 56, 75, 95, 123, 157, 178, 206, 231, 257, 282, 301, 316, 383, 394, 427, 443, 488, 546, 590, 656, 680, 693, 719, 756, 782, 814, 858, 868, 886, 905, 952, 962, 966, 975, 994, 998, 1020, 1056, 1068, 1083, 1120, 1135, 1161, 1195, 1214, 1228, 1234, 1260, 1291, 1295, 1298, 1308, 1318, 1321, 1357, 1358, 1371, 1390, 1399, 1404, 1470, 1475, 1482, 1494, 1513, 1528, 1786, 1798, 2998, 3013, 3017, 3053, 3061, 3067, 3078, 3117, 3117, 3129, 3129, 3130, 3139, 3151
Zero-point energy: 632 kJ/mol
Entropy at 298.15 K (vibrations below 60 cm^-1 counted as 60): 516.9 J/(mol K)
Rotational constants (GHz): 0.669, 0.381, 0.309

O=C[C@@]1(OC(=O)[C@H]2CCOC2)CCSCO1, C10H14O5S:

Vibrational wavenumbers, cm⁻¹: 23, 53, 69, 81, 103, 115, 141, 178, 202, 230, 248, 291, 297, 314, 381, 399, 424, 452, 486, 546, 606, 658, 689, 695, 748, 757, 791, 826, 847, 861, 872, 914, 933, 941, 962, 974, 988, 1011, 1017, 1048, 1068, 1086, 1104, 1136, 1161, 1196, 1215, 1223, 1229, 1256, 1262, 1274, 1301, 1309, 1319, 1326, 1349, 1369, 1377, 1390, 1400, 1402, 1469, 1475, 1493, 1499, 1520, 1535, 1786, 1795, 3007, 3014, 3038, 3058, 3061, 3065, 3083, 3109, 3116, 3121, 3121, 3127, 3144, 3154
Zero-point energy: 632 kJ/mol
Entropy at 298.15 K (vibrations below 60 cm^-1 counted as 60): 515.1 J/(mol K)
Rotational constants (GHz): 0.641, 0.451, 0.335

NC(=O)c1cn[nH]c1C(=O)Cc1cnncc1S(N)(=O)=O, C10H10N6O4S:

Vibrational wavenumbers, cm⁻¹: 18, 39, 49, 67, 78, 112, 122, 145, 164, 171, 194, 207, 220, 284, 300, 313, 320, 328, 355, 384, 428, 442, 445, 471, 517, 535, 559, 575, 582, 598, 622, 646, 653, 688, 706, 724, 746, 758, 787, 822, 877, 886, 922, 934, 947, 956, 970, 1016, 1036, 1106, 1121, 1128, 1144, 1158, 1168, 1195, 1206, 1232, 1236, 1299, 1312, 1335, 1343, 1367, 1413, 1419, 1453, 1479, 1487, 1498, 1591, 1599, 1600, 1613, 1637, 1735, 1737, 3034, 3139, 3181, 3216, 3253, 3405, 3602, 3634, 3637, 3742
Zero-point energy: 581 kJ/mol
Entropy at 298.15 K (vibrations below 60 cm^-1 counted as 60): 582.4 J/(mol K)
Rotational constants (GHz): 0.491, 0.210, 0.165